# Calculated geometry and vibrations (gas phase, Å, at the energy minimum)

## CC(=O)N[C@@H](CC(C)C)C(=O)NCN, C9H19N3O2

33
C9H19N3O2
C 2.011 -0.826 -3.418
C 1.535 -1.026 -2.001
O 2.082 -1.807 -1.238
N 0.487 -0.250 -1.626
C -0.152 -0.392 -0.340
C 0.263 0.715 0.638
C 1.738 0.692 1.030
C 2.079 -0.532 1.872
C 2.084 1.973 1.780
C -1.653 -0.300 -0.565
O -2.121 0.328 -1.503
N -2.424 -0.926 0.356
C -3.848 -0.682 0.391
N -4.133 0.602 1.014
H 2.232 -1.798 -3.849
H 2.936 -0.251 -3.395
H 1.287 -0.302 -4.037
H -0.037 0.265 -2.315
H 0.117 -1.371 0.057
H 0.019 1.672 0.169
H -0.347 0.642 1.545
H 2.333 0.654 0.114
H 1.466 -0.551 2.777
H 3.124 -0.503 2.180
H 1.928 -1.455 1.317
H 1.489 2.055 2.692
H 3.135 1.984 2.067
H 1.888 2.855 1.170
H -1.977 -1.258 1.193
H -4.201 -0.762 -0.637
H -4.309 -1.468 0.985
H -3.907 1.344 0.362
H -5.122 0.677 1.215

Frequencies (harmonic, cm-1): 32, 40, 54, 58, 66, 70, 85, 100, 132, 169, 222, 233, 238, 250, 278, 296, 343, 353, 398, 418, 445, 493, 519, 536, 564, 627, 643, 740, 744, 846, 865, 879, 903, 935, 970, 978, 988, 1002, 1024, 1034, 1060, 1071, 1125, 1144, 1155, 1196, 1205, 1230, 1250, 1261, 1285, 1305, 1352, 1363, 1372, 1385, 1400, 1406, 1410, 1422, 1446, 1477, 1481, 1494, 1496, 1502, 1507, 1510, 1524, 1543, 1563, 1653, 1731, 1745, 3012, 3022, 3025, 3042, 3057, 3060, 3062, 3088, 3095, 3101, 3111, 3122, 3127, 3136, 3157, 3500, 3589, 3607, 3634
Zero-point energy: 181.8 kcal/mol
Entropy at 298.15 K (vibrations below 60 cm^-1 counted as 60): 561.6 J/(mol K)
Rotational constants (GHz): 0.780, 0.431, 0.323

## CC(=O)NC[C@@H](C#N)C(=O)NCC(C)(C)C, C11H19N3O2

35
C11H19N3O2
C -1.834 -1.419 4.789
C -0.904 -2.044 3.782
O 0.148 -2.571 4.104
N -1.321 -2.003 2.486
C -0.437 -2.454 1.444
C 0.653 -1.416 1.134
C 1.701 -1.985 0.288
N 2.519 -2.399 -0.418
C 0.049 -0.157 0.486
O -1.141 0.089 0.604
N 0.923 0.634 -0.163
C 0.519 1.840 -0.861
C 0.392 1.667 -2.380
C 1.733 1.242 -2.975
C -0.017 3.020 -2.953
C -0.673 0.624 -2.706
H -1.299 -0.632 5.316
H -2.109 -2.178 5.518
H -2.735 -1.009 4.338
H -2.011 -1.321 2.220
H -1.019 -2.655 0.548
H 0.042 -3.371 1.777
H 1.114 -1.128 2.082
H 1.865 0.301 -0.283
H 1.252 2.620 -0.645
H -0.439 2.141 -0.441
H 2.044 0.263 -2.606
H 1.658 1.171 -4.060
H 2.515 1.966 -2.739
H -0.970 3.350 -2.536
H 0.732 3.783 -2.736
H -0.128 2.957 -4.036
H -1.636 0.901 -2.278
H -0.787 0.531 -3.786
H -0.399 -0.356 -2.315

Frequencies (harmonic, cm-1): 11, 29, 35, 48, 51, 62, 79, 85, 130, 183, 212, 226, 263, 264, 272, 279, 296, 321, 345, 368, 388, 408, 435, 449, 482, 508, 538, 549, 570, 617, 637, 666, 746, 766, 828, 892, 926, 952, 956, 962, 968, 999, 1022, 1030, 1055, 1060, 1074, 1088, 1128, 1150, 1229, 1246, 1254, 1282, 1295, 1298, 1305, 1342, 1350, 1391, 1404, 1405, 1406, 1414, 1435, 1474, 1481, 1482, 1485, 1491, 1494, 1495, 1513, 1516, 1526, 1546, 1582, 1736, 1746, 2287, 3022, 3026, 3032, 3048, 3057, 3060, 3092, 3097, 3101, 3105, 3107, 3110, 3115, 3120, 3146, 3150, 3151, 3625, 3638
Zero-point energy: 187.4 kcal/mol
Entropy at 298.15 K (vibrations below 60 cm^-1 counted as 60): 587.5 J/(mol K)
Rotational constants (GHz): 1.013, 0.251, 0.220

## CC(=O)NC[C@@H](C(C)=O)C(=O)NCO, C8H14N2O4

28
C8H14N2O4
C -0.309 1.665 3.015
C -0.104 0.334 2.346
O 0.852 -0.386 2.623
N -1.013 -0.008 1.408
C -0.951 -1.261 0.687
C -0.601 -1.092 -0.790
C -1.745 -0.408 -1.542
C -1.860 -0.662 -3.013
O -2.543 0.278 -0.935
C 0.709 -0.346 -1.063
O 0.879 0.268 -2.111
N 1.674 -0.435 -0.126
C 2.881 0.339 -0.339
O 2.644 1.721 -0.373
H 0.542 2.299 2.771
H -0.317 1.513 4.091
H -1.227 2.158 2.707
H -1.741 0.632 1.143
H -0.220 -1.888 1.191
H -1.919 -1.757 0.756
H -0.465 -2.086 -1.228
H -0.911 -0.431 -3.491
H -2.067 -1.722 -3.173
H -2.664 -0.065 -3.430
H 1.448 -0.689 0.830
H 3.340 0.003 -1.268
H 3.547 0.147 0.496
H 2.143 1.878 -1.181

Frequencies (harmonic, cm-1): 22, 59, 63, 78, 91, 107, 126, 130, 156, 174, 214, 234, 291, 304, 337, 367, 446, 473, 516, 528, 564, 574, 623, 650, 658, 683, 743, 766, 849, 865, 916, 977, 990, 1025, 1037, 1065, 1074, 1078, 1090, 1110, 1153, 1199, 1244, 1273, 1288, 1304, 1330, 1354, 1394, 1402, 1409, 1414, 1449, 1472, 1481, 1489, 1493, 1501, 1509, 1560, 1590, 1703, 1711, 1763, 3037, 3045, 3060, 3070, 3070, 3127, 3131, 3145, 3153, 3154, 3171, 3456, 3640, 3788
Zero-point energy: 145.2 kcal/mol
Entropy at 298.15 K (vibrations below 60 cm^-1 counted as 60): 523.5 J/(mol K)
Rotational constants (GHz): 0.797, 0.601, 0.414

## CC(=O)NC[C@@H](C(N)=O)C(=O)NCC(C)(C)C, C11H21N3O3

38
C11H21N3O3
C 1.281 -1.610 -3.835
C 1.278 -0.149 -3.475
O 0.838 0.702 -4.248
N 1.768 0.162 -2.261
C 1.917 1.519 -1.777
C 0.935 1.887 -0.670
C -0.515 2.148 -1.086
N -0.817 2.066 -2.388
O -1.346 2.472 -0.240
C 1.057 0.870 0.481
O 1.951 0.028 0.467
N 0.170 1.013 1.475
C 0.082 0.078 2.577
C -1.047 -0.950 2.423
C -0.832 -1.787 1.166
C -2.395 -0.237 2.345
C -1.013 -1.852 3.653
H 0.254 -1.927 -4.003
H 1.733 -2.234 -3.069
H 1.822 -1.732 -4.770
H 2.048 -0.561 -1.619
H 2.924 1.624 -1.381
H 1.814 2.190 -2.627
H 1.257 2.846 -0.253
H -1.774 2.256 -2.630
H -0.188 1.722 -3.109
H -0.578 1.674 1.297
H -0.073 0.645 3.497
H 1.043 -0.431 2.645
H -0.858 -1.165 0.270
H 0.131 -2.298 1.195
H -1.619 -2.536 1.075
H -3.204 -0.965 2.272
H -2.568 0.369 3.236
H -2.454 0.413 1.471
H -1.166 -1.275 4.567
H -1.800 -2.605 3.596
H -0.056 -2.370 3.733

Frequencies (harmonic, cm-1): 22, 33, 55, 60, 62, 80, 98, 109, 154, 195, 221, 225, 228, 263, 276, 279, 301, 309, 343, 352, 374, 380, 406, 432, 452, 483, 539, 572, 582, 612, 630, 636, 679, 696, 752, 756, 790, 793, 830, 893, 926, 935, 952, 956, 962, 977, 1007, 1039, 1054, 1064, 1077, 1092, 1108, 1142, 1166, 1232, 1250, 1256, 1277, 1290, 1294, 1322, 1331, 1343, 1389, 1394, 1403, 1405, 1412, 1431, 1433, 1481, 1482, 1485, 1491, 1492, 1495, 1496, 1512, 1516, 1527, 1568, 1606, 1666, 1699, 1714, 1736, 3022, 3024, 3028, 3039, 3043, 3060, 3084, 3097, 3100, 3101, 3104, 3107, 3110, 3115, 3137, 3144, 3152, 3390, 3492, 3623, 3663
Zero-point energy: 206.5 kcal/mol
Entropy at 298.15 K (vibrations below 60 cm^-1 counted as 60): 588.9 J/(mol K)
Rotational constants (GHz): 0.720, 0.276, 0.250

## CC(=O)O[C@@H](CCN)C(=O)NCCO, C8H16N2O4

30
C8H16N2O4
C 3.194 -2.062 1.522
C 1.777 -1.735 1.171
O 0.978 -2.484 0.675
O 1.488 -0.450 1.488
C 0.228 0.005 1.009
C -0.066 1.343 1.693
C -1.478 1.424 2.254
N -2.483 1.374 1.183
C 0.292 0.105 -0.518
O 1.359 0.045 -1.116
N -0.904 0.270 -1.100
C -1.082 0.510 -2.526
C -0.603 -0.626 -3.425
O 0.764 -0.546 -3.747
H 3.354 -3.130 1.423
H 3.420 -1.731 2.533
H 3.848 -1.525 0.838
H -0.537 -0.730 1.266
H 0.114 2.173 1.006
H 0.642 1.453 2.513
H -1.568 2.322 2.871
H -1.647 0.565 2.904
H -3.402 1.224 1.576
H -2.519 2.270 0.712
H -1.691 0.400 -0.474
H -2.151 0.659 -2.674
H -0.563 1.424 -2.824
H -1.143 -0.568 -4.370
H -0.853 -1.582 -2.950
H 1.234 -0.398 -2.913

Frequencies (harmonic, cm-1): 32, 44, 50, 64, 86, 94, 110, 131, 170, 177, 198, 224, 266, 289, 335, 366, 381, 396, 452, 492, 533, 598, 638, 657, 678, 743, 770, 825, 850, 882, 914, 954, 959, 990, 1011, 1026, 1070, 1080, 1091, 1099, 1125, 1134, 1140, 1182, 1257, 1273, 1286, 1292, 1309, 1324, 1349, 1382, 1391, 1401, 1406, 1418, 1429, 1480, 1481, 1486, 1488, 1492, 1509, 1518, 1621, 1659, 1740, 1808, 3004, 3018, 3040, 3045, 3066, 3068, 3083, 3083, 3104, 3107, 3143, 3183, 3474, 3494, 3580, 3662
Zero-point energy: 160.5 kcal/mol
Entropy at 298.15 K (vibrations below 60 cm^-1 counted as 60): 534.1 J/(mol K)
Rotational constants (GHz): 0.677, 0.569, 0.347